Electron affinities of radicals (calculated, gas phase, 298.15 K, ±1.9 kJ/mol)

radical,anion,electron affinity (kJ/mol)
O=C(O)[N]C1CCC1,O=C(O)[N-]C1CCC1,271
[O]C(=O)NC1CCC1,O=C([O-])NC1CCC1,323